## Calculated reaction energies (gas phase, 298.15 K, from a machine-learned potential, ±3 kJ/mol)

reaction	type	ΔH (kJ/mol)	ΔG (kJ/mol)
O=[N+]([O-])c1csc([N+](=O)[O-])c1O + O → O=[N+]([O-])c1cscc1O + O[N+](=O)[O-]	reverse of the nitration of the aromatic ring with nitric acid	94.7	88.8
O=[N+]([O-])c1csc(Cl)c1O + Cl → O=[N+]([O-])c1cscc1O + ClCl	reverse of the chlorination of the aromatic ring	98.3	96.9
Nc1cscc1S + 2 O → O=[N+]([O-])c1cscc1S + 3 [H][H]	reverse of the reduction of the nitro group with hydrogen	471.2	459.1
O=[N+]([O-])c1c(S)csc1Cl + Cl → O=[N+]([O-])c1cscc1S + ClCl	reverse of the chlorination of the aromatic ring	88.4	87.5
OCc1csc(Cl)c1CO + Cl → OCc1cscc1CO + ClCl	reverse of the chlorination of the aromatic ring	107.6	105.9
O=[N+]([O-])c1scc(CO)c1CO + O → OCc1cscc1CO + O[N+](=O)[O-]	reverse of the nitration of the aromatic ring with nitric acid	102.0	97.8
OC(Cl)c1cscc1Cl + Cl → OCc1cscc1Cl + ClCl	reverse of the chlorination of a saturated carbon	134.1	131.3
OCc1c(Cl)csc1Cl + Cl → OCc1cscc1Cl + ClCl	reverse of the chlorination of the aromatic ring	104.8	103.1
OCc1c(F)csc1Cl + Cl → OCc1cscc1F + ClCl	reverse of the chlorination of the aromatic ring	105.2	103.2
O=Cc1cscc1F + [H][H] → OCc1cscc1F	reverse of the loss of hydrogen from the alcohol	-64.8	-30.1
CC(C)c1cscc1O → Oc1cscc1C1CC1 + [H][H]	reverse of the opening of the three-membered ring with hydrogen	151.5	117.7
Oc1cscc1C1CC1Cl + Cl → Oc1cscc1C1CC1 + ClCl	reverse of the chlorination of a saturated carbon	117.5	115.5
Oc1csc(Cl)c1Cl + Cl → Oc1cscc1Cl + ClCl	reverse of the chlorination of the aromatic ring	102.3	100.7
O=[N+]([O-])c1scc(Cl)c1O + O → Oc1cscc1Cl + O[N+](=O)[O-]	reverse of the nitration of the aromatic ring with nitric acid	124.0	116.0
O=[N+]([O-])c1cc(S)cs1 + O → Sc1ccsc1 + O[N+](=O)[O-]	reverse of the nitration of the aromatic ring with nitric acid	106.9	101.5
Sc1csc(Cl)c1C1CC1 + Cl → Sc1cscc1C1CC1 + ClCl	reverse of the chlorination of the aromatic ring	102.9	100.2
O=[N+]([O-])c1scc(S)c1C1CC1 + O → Sc1cscc1C1CC1 + O[N+](=O)[O-]	reverse of the nitration of the aromatic ring with nitric acid	99.0	92.9
Sc1csc(Cl)c1S + Cl → Sc1cscc1S + ClCl	reverse of the chlorination of the aromatic ring	105.7	104.2
O=[N+]([O-])c1scc(S)c1S + O → Sc1cscc1S + O[N+](=O)[O-]	reverse of the nitration of the aromatic ring with nitric acid	110.9	103.2